## Computed heats of reaction (isolated molecules, 298.15 K, machine-learned potential, ±0.6 kcal/mol)

| reaction | ΔH (kcal/mol) | Gibbs energy of reaction (kcal/mol) |
| --- | --- | --- |
| CSC1=NCCO1 + hydrogen peroxide, OO → CS(=O)C1=NCCO1 + water, O | -42.0 | -40.9 |
| CSC1=NCCO1 + chlorine, ClCl → ClCSC1=NCCO1 + hydrogen chloride, Cl | -25.2 | -24.8 |
| C=CN1CCNCC1 + chlorine, ClCl → C=CN1CCNCC1Cl + hydrogen chloride, Cl | -34.9 | -34.2 |
| C=CN1CCNCC1 + hydrogen bromide, Br → BrCCN1CCNCC1 | -11.1 | -0.4 |
| CCCC=CS + hydrogen bromide, Br → CCCCC(S)Br | -14.3 | -3.0 |
| CCCC=CS + water, O → CCCC(O)CS | -11.2 | 0.7 |